Enthalpies of isomers (calculated, gas phase, 298.15 K)

**C13H21N3O3S (±0.013 eV)**

isomer: enthalpy above the lowest of these (eV)
C=C(OCc1cnco1)[C@@]1(NC)C[C@@](OC)(SC)CN1: 0.004
C=C(OCc1cnco1)[C@@]1(NC)C[C@](OC)(SC)CN1: 0.000

**C9H7F3O2 (±0.03 eV)**

CC(=O)c1cccc(F)c1OC(F)F: 0.483
Cc1cccc(C=O)c1OC(F)(F)F: 0.000

**C17H25NO3S2 (±0.014 eV)**

O=S(=O)(NC1CCOCC1)[C@@H]1CCCC[C@H]1Sc1ccccc1: 0.007
O=S(=O)(NC1CCOCC1)[C@@H]1CCCC[C@@H]1Sc1ccccc1: 0.000

**C6H7NO2 (±0.008 eV)**

N#C[C@@H]1CO[C@H](C=O)C1: 0.018
N#C[C@@H]1CO[C@@H](C=O)C1: 0.000